Heats of reaction (computed, isolated molecules, 298.15 K, ±0.8 kcal/mol)

reaction	heat of reaction (kcal/mol)	Gibbs energy of reaction (kcal/mol)
NCN1CCOC(F)C1 + chlorine, ClCl -> NCN1CCOC(F)(Cl)C1 + hydrogen chloride, Cl	-30.8	-30.4
C[Si](C)(C)c1ccccc1B(O)O + chlorine, ClCl -> C[Si](C)(C)c1cccc(Cl)c1B(O)O + hydrogen chloride, Cl	-29.9	-29.4
CC(C)(C)c1csc(Cc2ccccc2)n1 + chlorine, ClCl -> CC(C)(CCl)c1csc(Cc2ccccc2)n1 + hydrogen chloride, Cl	-29.0	-28.2
COC(=O)c1ccnc(C(C)(C)C)c1 + chlorine, ClCl -> CC(C)(C)c1cc(C(=O)OCCl)ccn1 + hydrogen chloride, Cl	-26.5	-25.9
C=C(C)NC(=O)NOc1ccccc1 + chlorine, ClCl -> C=C(C)NC(=O)NOc1cccc(Cl)c1 + hydrogen chloride, Cl	-28.9	-28.2
CC(=O)Nc1ncns1 + water, O -> acetic acid, CC(=O)O + Nc1ncns1	3.1	1.5
CS(=O)(=O)CCCC(=O)N=[N+]=[N-] + chlorine, ClCl -> [N-]=[N+]=NC(=O)CCCS(=O)(=O)CCl + hydrogen chloride, Cl	-23.7	-22.4